**Vibrations (computed, gas phase, harmonic)**

**NC(=O)C[C@H](O)[C@@H](O)c1ccco1, C8H11NO4**

Harmonic vibrations (cm^-1): 28, 38, 69, 84, 104, 168, 215, 216, 259, 328, 347, 390, 413, 467, 492, 516, 575, 610, 621, 638, 672, 708, 744, 786, 832, 877, 883, 898, 903, 960, 1021, 1054, 1062, 1098, 1099, 1123, 1146, 1173, 1209, 1236, 1244, 1271, 1283, 1306, 1361, 1388, 1408, 1422, 1452, 1459, 1465, 1553, 1631, 1650, 1744, 2994, 3015, 3047, 3107, 3262, 3280, 3292, 3610, 3690, 3753, 3782
Zero-point energy: 506 kJ/mol
Entropy at 298.15 K (vibrations below 60 cm^-1 counted as 60): 470.6 J/(mol K)
Rotational constants (GHz): 1.253, 0.507, 0.391

**NC(=O)C[C@H](O)CO, C4H9NO3**

Harmonic vibrations (cm^-1): 38, 94, 124, 224, 244, 254, 353, 353, 463, 471, 523, 611, 663, 681, 689, 873, 887, 943, 956, 1075, 1098, 1106, 1149, 1216, 1233, 1271, 1305, 1374, 1401, 1424, 1434, 1460, 1476, 1508, 1631, 1743, 2999, 3033, 3048, 3098, 3104, 3607, 3683, 3749, 3803
Zero-point energy: 374 kJ/mol
Entropy at 298.15 K (vibrations below 60 cm^-1 counted as 60): 385.5 J/(mol K)
Rotational constants (GHz): 4.241, 1.165, 1.007

**NC[C@H](O)[C@@H](O)C(N)=O, C4H10N2O3**

Harmonic vibrations (cm^-1): 64, 73, 178, 233, 266, 279, 323, 333, 374, 380, 487, 512, 522, 588, 642, 678, 728, 818, 845, 883, 959, 1013, 1062, 1099, 1115, 1117, 1127, 1197, 1278, 1293, 1334, 1345, 1376, 1412, 1432, 1481, 1504, 1521, 1597, 1657, 1737, 3038, 3043, 3066, 3094, 3501, 3513, 3592, 3594, 3654, 3739
Zero-point energy: 423 kJ/mol
Entropy at 298.15 K (vibrations below 60 cm^-1 counted as 60): 396.1 J/(mol K)
Rotational constants (GHz): 1.938, 1.494, 1.134

**NC[C@H](O)[C@H](O)CC(=O)O, C5H11NO4**

Harmonic vibrations (cm^-1): 42, 55, 81, 130, 191, 216, 257, 295, 333, 348, 412, 469, 519, 562, 572, 582, 593, 668, 742, 833, 860, 912, 945, 967, 1005, 1075, 1116, 1123, 1148, 1175, 1181, 1257, 1274, 1302, 1317, 1344, 1356, 1378, 1418, 1426, 1445, 1467, 1478, 1508, 1660, 1789, 2981, 3042, 3060, 3069, 3095, 3137, 3514, 3603, 3721, 3748, 3764
Zero-point energy: 464 kJ/mol
Entropy at 298.15 K (vibrations below 60 cm^-1 counted as 60): 429.4 J/(mol K)
Rotational constants (GHz): 2.295, 0.759, 0.688